## Enthalpies of homolysis (computed, isolated molecules, 298.15 K, some bonds left out, machine-learned potential, ±0.02 eV)

### OCCc1ncsn1

bond	radicals formed	enthalpy of homolysis (eV)
C-O	[OH] + [CH2]Cc1ncsn1	4.194
C-C	[CH2]O + [CH2]c1ncsn1	3.440
C-C	[CH2]CO + [c]1ncsn1	4.743
O-H	[O]CCc1ncsn1 + [H]	4.657
C-H	O[CH]Cc1ncsn1 + [H]	4.096
C-H	OC[CH]c1ncsn1 + [H]	3.969
C-H	OCCc1n[c]sn1 + [H]	4.885

### OCCc1nnn[nH]1

bond	radicals formed	enthalpy of homolysis (eV)
C-O	[OH] + [CH2]Cc1nnn[nH]1	4.229
C-C	[CH2]O + [CH2]c1nnn[nH]1	3.540
C-C	[CH2]CO + [c]1nnn[nH]1	5.106
O-H	[O]CCc1nnn[nH]1 + [H]	4.628
C-H	O[CH]Cc1nnn[nH]1 + [H]	4.191
C-H	OC[CH]c1nnn[nH]1 + [H]	4.062
N-H	OCCC1=NN=N[N]1 + [H]	4.771

### OCCc1noc(O)n1

bond	radicals formed	enthalpy of homolysis (eV)
C-O	[OH] + [CH2]Cc1noc(O)n1	4.177
C-C	[CH2]O + [CH2]c1noc(O)n1	3.467
C-C	[CH2]CO + Oc1n[c]no1	4.951
C-O	OCCc1n[c]on1 + [OH]	5.323
O-H	[O]CCc1noc(O)n1 + [H]	4.642
C-H	O[CH]Cc1noc(O)n1 + [H]	4.115
C-H	OC[CH]c1noc(O)n1 + [H]	4.021
O-H	[O]c1nc(CCO)no1 + [H]	3.830

### OCCc1nscc1F

bond	radicals formed	enthalpy of homolysis (eV)
C-O	[OH] + [CH2]Cc1nscc1F	4.209
C-C	[CH2]O + [CH2]c1nscc1F	3.392
C-C	[CH2]CO + Fc1[c]nsc1	4.656
C-F	OCCc1[c]csn1 + [F]	5.418
O-H	[O]CCc1nscc1F + [H]	4.668
C-H	O[CH]Cc1nscc1F + [H]	4.117
C-H	OC[CH]c1nscc1F + [H]	3.918
C-H	OCCc1ns[c]c1F + [H]	5.160

### OCCc1onnc1F

bond	radicals formed	enthalpy of homolysis (eV)
C-O	[OH] + [CH2]Cc1onnc1F	4.124
C-C	[CH2]O + [CH2]c1onnc1F	3.207
C-F	OCCc1[c]nno1 + [F]	5.575
O-H	[O]CCc1onnc1F + [H]	4.603
C-H	O[CH]Cc1onnc1F + [H]	4.156
C-H	OC[CH]c1onnc1F + [H]	3.880

### OCCn1cccn1

bond	radicals formed	enthalpy of homolysis (eV)
C-O	[OH] + [CH2]Cn1cccn1	4.241
C-C	[CH2]O + [CH2]n1cccn1	3.618
C-N	[CH2]CO + C1=C[N]N=C1	4.292
O-H	[O]CCn1cccn1 + [H]	4.678
C-H	O[CH]Cn1cccn1 + [H]	4.091
C-H	OC[CH]n1cccn1 + [H]	4.073
C-H	OCCn1[c]ccn1 + [H]	5.194
C-H	OCCn1c[c]cn1 + [H]	5.242
C-H	OCCn1cc[c]n1 + [H]	5.108

### OCCn1ccnc1

bond	radicals formed	enthalpy of homolysis (eV)
C-O	[OH] + [CH2]Cn1ccnc1	4.152
C-C	[CH2]O + [CH2]n1ccnc1	3.559
C-N	[CH2]CO + C1=CN=C[N]1	3.593
O-H	[O]CCn1ccnc1 + [H]	4.635
C-H	O[CH]Cn1ccnc1 + [H]	4.146
C-H	OC[CH]n1ccnc1 + [H]	4.160
C-H	OCCn1[c]cnc1 + [H]	5.203
C-H	OCCn1c[c]nc1 + [H]	5.082
C-H	OCCn1[c]ncc1 + [H]	5.070

### OCCn1ccnc1O

bond	radicals formed	enthalpy of homolysis (eV)
C-O	[OH] + [CH2]Cn1ccnc1O	4.168
C-C	[CH2]O + [CH2]n1ccnc1O	3.573
C-N	[CH2]CO + OC1=NC=C[N]1	3.236
C-O	OCCn1[c]ncc1 + [OH]	5.196
O-H	[O]CCn1ccnc1O + [H]	4.641
C-H	O[CH]Cn1ccnc1O + [H]	4.140
C-H	OC[CH]n1ccnc1O + [H]	4.159
C-H	OCCn1[c]cnc1O + [H]	5.233
C-H	OCCn1c[c]nc1O + [H]	5.115
O-H	[O]c1nccn1CCO + [H]	3.308